Effects of one substituent, computed (isolated molecules, 298.15 K, from a machine-learned potential, ±2 kJ/mol)

Bond dissociation enthalpy

substituent: molecule; product; bond dissociation enthalpy (kJ/mol)
- trifluoromethyl: CS(=O)(=O)c1cccc2cc(C(F)(F)F)[nH]c12; CS(=O)(=O)c1cc[c]c2cc(C(F)(F)F)[nH]c12 + [H]; 475
- cyano: CS(=O)(=O)c1cccc2cc(C#N)[nH]c12; CS(=O)(=O)c1cc[c]c2cc(C#N)[nH]c12 + [H]; 476
- tert-butyl: CC(C)(C)c1cc2cccc(S(C)(=O)=O)c2[nH]1; CC(C)(C)c1cc2[c]ccc(S(C)(=O)=O)c2[nH]1 + [H]; 473
- carbamoyl: CS(=O)(=O)c1cccc2cc(C(N)=O)[nH]c12; CS(=O)(=O)c1cc[c]c2cc(C(N)=O)[nH]c12 + [H]; 474
- bromo: CS(=O)(=O)c1cccc2cc(Br)[nH]c12; CS(=O)(=O)c1cc[c]c2cc(Br)[nH]c12 + [H]; 475
- mercapto: CS(=O)(=O)c1cccc2cc(S)[nH]c12; CS(=O)(=O)c1cc[c]c2cc(S)[nH]c12 + [H]; 474
- fluoro: CS(=O)(=O)c1cccc2cc(F)[nH]c12; CS(=O)(=O)c1cc[c]c2cc(F)[nH]c12 + [H]; 474
- carboxy: CS(=O)(=O)c1cccc2cc(C(=O)O)[nH]c12; CS(=O)(=O)c1cc[c]c2cc(C(=O)O)[nH]c12 + [H]; 475
- H: CS(=O)(=O)c1cccc2cc[nH]c12; CS(=O)(=O)c1cc[c]c2cc[nH]c12 + [H]; 473
- methylsulfonyl: CS(=O)(=O)c1cc2cccc(S(C)(=O)=O)c2[nH]1; CS(=O)(=O)c1cc2[c]ccc(S(C)(=O)=O)c2[nH]1 + [H]; 475
- amino: CS(=O)(=O)c1cccc2cc(N)[nH]c12; CS(=O)(=O)c1cc[c]c2cc(N)[nH]c12 + [H]; 473
- hydroxy: CS(=O)(=O)c1cccc2cc(O)[nH]c12; CS(=O)(=O)c1cc[c]c2cc(O)[nH]c12 + [H]; 474
- methoxy: COc1cc2cccc(S(C)(=O)=O)c2[nH]1; COc1cc2[c]ccc(S(C)(=O)=O)c2[nH]1 + [H]; 473
- methoxycarbonyl: COC(=O)c1cc2cccc(S(C)(=O)=O)c2[nH]1; COC(=O)c1cc2[c]ccc(S(C)(=O)=O)c2[nH]1 + [H]; 474
- ethynyl: C#Cc1cc2cccc(S(C)(=O)=O)c2[nH]1; C#Cc1cc2[c]ccc(S(C)(=O)=O)c2[nH]1 + [H]; 474
- dimethylamino: CN(C)c1cc2cccc(S(C)(=O)=O)c2[nH]1; CN(C)c1cc2[c]ccc(S(C)(=O)=O)c2[nH]1 + [H]; 473
- vinyl: C=Cc1cc2cccc(S(C)(=O)=O)c2[nH]1; C=Cc1cc2[c]ccc(S(C)(=O)=O)c2[nH]1 + [H]; 474
- methyl: Cc1cc2cccc(S(C)(=O)=O)c2[nH]1; Cc1cc2[c]ccc(S(C)(=O)=O)c2[nH]1 + [H]; 473
- acetyl: CC(=O)c1cc2cccc(S(C)(=O)=O)c2[nH]1; CC(=O)c1cc2[c]ccc(S(C)(=O)=O)c2[nH]1 + [H]; 474
- methylthio: CSc1cc2cccc(S(C)(=O)=O)c2[nH]1; CSc1cc2[c]ccc(S(C)(=O)=O)c2[nH]1 + [H]; 474
- acetoxy: CC(=O)Oc1cc2cccc(S(C)(=O)=O)c2[nH]1; CC(=O)Oc1cc2[c]ccc(S(C)(=O)=O)c2[nH]1 + [H]; 474
- isopropyl: CC(C)c1cc2cccc(S(C)(=O)=O)c2[nH]1; CC(C)c1cc2[c]ccc(S(C)(=O)=O)c2[nH]1 + [H]; 473
- chloro: CS(=O)(=O)c1cccc2cc(Cl)[nH]c12; CS(=O)(=O)c1cc[c]c2cc(Cl)[nH]c12 + [H]; 475
- formyl: CS(=O)(=O)c1cccc2cc(C=O)[nH]c12; CS(=O)(=O)c1cc[c]c2cc(C=O)[nH]c12 + [H]; 475
- aminomethyl: CS(=O)(=O)c1cccc2cc(CN)[nH]c12; CS(=O)(=O)c1cc[c]c2cc(CN)[nH]c12 + [H]; 473
- acetamido: CC(=O)Nc1cc2cccc(S(C)(=O)=O)c2[nH]1; CC(=O)Nc1cc2[c]ccc(S(C)(=O)=O)c2[nH]1 + [H]; 473
- hydroxymethyl: CS(=O)(=O)c1cccc2cc(CO)[nH]c12; CS(=O)(=O)c1cc[c]c2cc(CO)[nH]c12 + [H]; 473
- ethyl: CCc1cc2cccc(S(C)(=O)=O)c2[nH]1; CCc1cc2[c]ccc(S(C)(=O)=O)c2[nH]1 + [H]; 473
- cyclopropyl: CS(=O)(=O)c1cccc2cc(C3CC3)[nH]c12; CS(=O)(=O)c1cc[c]c2cc(C3CC3)[nH]c12 + [H]; 473
- nitro: CS(=O)(=O)c1cccc2cc([N+](=O)[O-])[nH]c12; CS(=O)(=O)c1cc[c]c2cc([N+](=O)[O-])[nH]c12 + [H]; 476

Proton affinity

substituent: molecule; product; proton affinity (kJ/mol)
- ethynyl: C#CC(CN)CC#N; C#CC(C[NH3+])CC#N; 919
- 4-pyridyl: N#CCC(CN)c1ccncc1; N#CCC(C[NH3+])c1ccncc1; 911
- hydroxy: N#CCC(O)CN; N#CCC(O)C[NH3+]; 914
- amino: N#CCC(N)CN; N#CCC(N)C[NH3+]; 934
- 4-nitrophenyl: N#CCC(CN)c1ccc([N+](=O)[O-])cc1; N#CCC(C[NH3+])c1ccc([N+](=O)[O-])cc1; 901
- dimethylphosphino: CP(C)C(CN)CC#N; CP(C)C(C[NH3+])CC#N; 937
- H: N#CCCCN; N#CCCC[NH3+]; 911